**Calculated bond strengths (isolated molecules, 298.15 K, from a machine-learned potential, ±2 kJ/mol)**

CC(C)CNC(=O)NCN

| bond | radicals formed | bond dissociation enthalpy (kJ/mol) |
| --- | --- | --- |
| C-C | [CH3] (methyl radical) + C[CH]CNC(=O)NCN | 373 |
| C-C | C[CH]C (isopropyl radical) + [CH2]NC(=O)NCN | 342 |
| C-N | [CH2]C(C)C + [NH]C(=O)NCN | 379 |
| C-N | CC(C)C[NH] + NCN[C]=O | 391 |
| C-N | CC(C)CN[C]=O + [NH]CN | 392 |
| C-N | CC(C)CNC([NH])=O + [CH2]N | 361 |
| C-N | [CH2]NC(=O)NCC(C)C + [NH2] (amino radical) | 348 |
| C-H | [CH2]C(C)CNC(=O)NCN + [H] (hydrogen atom) | 426 |
| C-H | C[C](C)CNC(=O)NCN + [H] (hydrogen atom) | 406 |
| C-H | CC(C)[CH]NC(=O)NCN + [H] (hydrogen atom) | 393 |
| N-H | CC(C)C[N]C(=O)NCN + [H] (hydrogen atom) | 425 |
| N-H | CC(C)CNC(=O)[N]CN + [H] (hydrogen atom) | 425 |
| C-H | CC(C)CNC(=O)N[CH]N + [H] (hydrogen atom) | 386 |
| N-H | CC(C)CNC(=O)NC[NH] + [H] (hydrogen atom) | 425 |

OCc1cc(Cl)ccn1

| bond | radicals formed | bond dissociation enthalpy (kJ/mol) |
| --- | --- | --- |
| C-O | [OH] (hydroxyl radical) + [CH2]c1cc(Cl)ccn1 | 354 |
| C-C | [CH2]O + Clc1c[c]ncc1 | 410 |
| C-Cl | OCc1c[c]ccn1 + [Cl] (chlorine atom) | 402 |
| O-H | [O]Cc1cc(Cl)ccn1 + [H] (hydrogen atom) | 445 |
| C-H | O[CH]c1cc(Cl)ccn1 + [H] (hydrogen atom) | 332 |
| C-H | OCc1[c]c(Cl)ccn1 + [H] (hydrogen atom) | 481 |
| C-H | OCc1cc(Cl)[c]cn1 + [H] (hydrogen atom) | 485 |
| C-H | OCc1cc(Cl)c[c]n1 + [H] (hydrogen atom) | 455 |

COCC(C)(C)C

| bond | radicals formed | bond dissociation enthalpy (kJ/mol) |
| --- | --- | --- |
| C-O | [CH3] (methyl radical) + CC(C)(C)C[O] | 347 |
| C-O | C[O] (methoxy radical) + [CH2]C(C)(C)C | 364 |
| C-C | [CH2]OC + C[C](C)C (tert-butyl radical) | 354 |
| C-C | COC[C](C)C + [CH3] (methyl radical) | 371 |
| C-H | [CH2]OCC(C)(C)C + [H] (hydrogen atom) | 402 |
| C-H | CO[CH]C(C)(C)C + [H] (hydrogen atom) | 401 |
| C-H | [CH2]C(C)(C)COC + [H] (hydrogen atom) | 429 |